Geometry, computed (gas phase, Å, at the energy minimum):

c1cnc2c(c1)[C@H]1CCNC[C@@H]1N2, C10H13N3

26
C10H13N3
C 0.0242 3.2103 -1.6869
C 0.9576 3.6130 -0.7476
N 1.3794 2.8529 0.2833
C 0.8263 1.6581 0.3531
C -0.1328 1.1384 -0.5415
C -0.5466 1.9322 -1.5820
C -0.5133 -0.2145 -0.0161
C -0.9294 -1.3833 -0.8842
C -1.1390 -2.5772 0.0486
N 0.0653 -2.8362 0.8378
C 0.4512 -1.7223 1.7048
C 0.7486 -0.5705 0.7731
N 1.1212 0.7231 1.3477
H -0.2515 3.8786 -2.4888
H 1.4080 4.5943 -0.8165
H -1.2796 1.5897 -2.3005
H -1.3059 -0.0511 0.7293
H -0.1524 -1.6128 -1.6152
H -1.8549 -1.1732 -1.4225
H -2.0110 -2.3641 0.6860
H -1.3614 -3.4745 -0.5273
H -0.0604 -3.6742 1.3864
H 1.3308 -2.0181 2.2771
H -0.3362 -1.4211 2.4103
H 1.5120 -0.9075 0.0587
H 2.0497 0.8099 1.7330

Rotational constants (GHz): 2.075, 0.561, 0.454

C=C[C@H](N/C=C\CC(C)=O)B(O)O, C8H14BNO3

27
C8H14BNO3
C -0.6578 0.7018 2.9066
C -0.4796 -0.5986 2.6740
C -0.4442 -1.2656 1.3296
N -0.4270 -0.2913 0.2430
C -0.1895 -0.7761 -1.0340
C 0.1199 -0.0263 -2.1049
C 0.2553 1.4736 -2.0289
C 1.5244 1.8111 -1.2746
C 2.7968 1.8913 -2.0709
O 1.5081 1.9634 -0.0679
B -1.7532 -2.1679 1.2421
O -2.8364 -1.7509 0.5382
O -1.7828 -3.3483 1.9150
H -0.6770 1.0756 3.9195
H -0.7817 1.4251 2.1132
H -0.3660 -1.2781 3.5101
H 0.4475 -1.9061 1.3086
H 0.0945 0.5509 0.4560
H -0.3203 -1.8456 -1.1526
H 0.2624 -0.5208 -3.0531
H -0.5842 1.9062 -1.4809
H 0.2841 1.8993 -3.0306
H 2.8931 1.0129 -2.7086
H 2.7518 2.7639 -2.7241
H 3.6525 1.9735 -1.4086
H -2.6537 -0.8933 0.1389
H -2.6369 -3.7798 1.8445

Rotational constants (GHz): 1.399, 0.416, 0.356